# Computed enthalpies of isomers (isolated molecules, 298.15 K)

## C9H12O3 (±0.9 kJ/mol)

isomer: enthalpy above the lowest of these (kJ/mol)
COC(=O)/C(=C\C(C)=O)C1CC1: 0
COC(=O)/C(=C/C(C)=O)C1CC1: 2

## C6H10F2N6O2S2 (±1.2 kJ/mol)

N[C@H](NS(=O)(=O)c1nnn[nH]1)[C@@H]1CC(F)(F)CS1: 0
N[C@H](NS(=O)(=O)c1nnn[nH]1)[C@H]1CC(F)(F)CS1: 3

## C13H13N7O2 (±1.3 kJ/mol)

O[C@H](CC[C@H](c1ccncc1)c1nnon1)c1cnnnc1: 0
O[C@H](CC[C@@H](c1ccncc1)c1nnon1)c1cnnnc1: 0

## C5H9NO5 (±2 kJ/mol)

O=C(O)CN(CCO)C(=O)O: 0
COC(=O)N(CCO)C(=O)O: 13
COCN(CC(=O)O)C(=O)O: 37
COCN(C(=O)O)C(=O)OC: 50
COCN(OC(C)=O)C(=O)O: 209

## C16H25NS (±1.2 kJ/mol)

CC(C)(C)[C@H]1CS[C@@H](CCCc2ccncc2)C1: 0
CC(C)(C)[C@H]1CS[C@H](CCCc2ccncc2)C1: 0

## C11H17N3O2S2 (±3 kJ/mol)

O=S(=O)(Nc1ccn[nH]1)[C@H]1C[C@@H]2CCSC[C@H]2C1: 0
CC(=O)[C@]1(SCc2ccns2)CCN[C@H](CN)O1: 16
CS(=O)(=O)c1nnccc1N[C@H]1CCCCSC1: 101